Electron affinities of radicals (computed, gas phase, 298.15 K, machine-learned potential, ±2 kJ/mol)

| radical | anion | electron affinity (kJ/mol) |
| --- | --- | --- |
| O=CC1=Nc2ccccc2[N]1 | O=Cc1nc2ccccc2[n-]1 | 351.9 |
| O=[N+]([O-])c1ccc2c(c1)[N]C(c1ccccc1)=N2 | O=[N+]([O-])c1ccc2nc(-c3ccccc3)[n-]c2c1 | 374.0 |
| O=[N+]([O-])c1ccc2c(c1)[N]C(C(F)(F)F)=N2 | O=[N+]([O-])c1ccc2nc(C(F)(F)F)[n-]c2c1 | 430.7 |
| O=[N+]([O-])c1ccc2c(c1)[N]C(C1CC1)=N2 | O=[N+]([O-])c1ccc2nc(C3CC3)[n-]c2c1 | 361.8 |
| O=[N+]([O-])c1ccc2nc([S])[nH]c2c1 | O=[N+]([O-])c1ccc2nc([S-])[nH]c2c1 | 335.3 |
| O=[N+]([O-])c1ccc2c(c1)[N]C(S)=N2 | O=[N+]([O-])c1ccc2nc(S)[n-]c2c1 | 373.6 |
| O=[N+]([O-])c1ccc2c(c1)[N]C=N2 | O=[N+]([O-])c1ccc2nc[n-]c2c1 | 379.4 |
| O=[N+]([O-])C1=Nc2ccc(-c3ccccc3)cc2[N]1 | O=[N+]([O-])c1nc2ccc(-c3ccccc3)cc2[n-]1 | 382.8 |
| O=[N+]([O-])C1=Nc2ccc(Br)cc2[N]1 | O=[N+]([O-])c1nc2ccc(Br)cc2[n-]1 | 416.3 |